Computed electron affinities of radicals (gas phase, 298.15 K, from a machine-learned potential, ±0.5 kcal/mol)

| radical | anion | electron affinity (kcal/mol) |
| --- | --- | --- |
| O=C(O)[CH]Nc1cccc(O)c1 | O=C(O)[CH-]Nc1cccc(O)c1 | 34.3 |
| O=C(O)C[N]c1cccc(O)c1 | O=C(O)C[N-]c1cccc(O)c1 | 59.8 |
| [O]c1cccc(NCC(=O)O)c1 | O=C(O)CNc1cccc([O-])c1 | 58.5 |
| C=CC1=CC(C(N)=O)=N[N]1 | C=Cc1cc(C(N)=O)n[n-]1 | 76.8 |
| [CH2]C(=O)NC(N)(O)CC#N | [CH2-]C(=O)NC(N)(O)CC#N | 55.6 |
| CC(=O)NC([NH])(O)CC#N | CC(=O)NC([NH-])(O)CC#N | 53.7 |
| CC(=O)NC(N)([O])CC#N | CC(=O)NC(N)([O-])CC#N | 78.8 |
| CC(=O)NC(N)(O)[CH]C#N | CC(=O)NC(N)(O)[CH-]C#N | 47.7 |